Bonds broken and formed, calculated (gas phase, 298.15 K, bond dissociation enthalpies in kcal/mol, machine-learned potential, ±0.4 kcal/mol)

CC(C)C1CCCNC1 + Cl (hydrogen chloride) → ClC1CCCNC1 + CCC (propane): ΔH 4.0 kcal/mol
  broken: C-C in CC(C)C1CCCNC1 86.7, Cl-H in Cl (hydrogen chloride) 103.0
  formed: C-Cl in ClC1CCCNC1 87.3, C-H in CCC (propane) 98.4

C1CCOC1 (tetrahydrofuran) + CCl (chloromethane) → C (methane) + ClC1CCCO1: ΔH -11.7 kcal/mol
  broken: H-C in C1CCOC1 (tetrahydrofuran) 93.3, C-Cl in CCl (chloromethane) 83.6
  formed: H-C in C (methane) 104.7, C-Cl in ClC1CCCO1 83.9

CCC(F)F + O (water) → OC(F)F + CC (ethane): ΔH 1.5 kcal/mol
  broken: C-C in CCC(F)F 95.8, O-H in O (water) 118.6
  formed: C-O in OC(F)F 111.9, C-H in CC (ethane) 101.0

Nc1csc(Cl)n1 + Br (hydrogen bromide) → Clc1nc(Br)cs1 + N (ammonia): ΔH 5.9 kcal/mol
  broken: C-N in Nc1csc(Cl)n1 107.6, Br-H in Br (hydrogen bromide) 87.2
  formed: C-Br in Clc1nc(Br)cs1 81.7, N-H in N (ammonia) 107.2